**Electron affinities of radicals (computed, isolated molecules, 298.15 K, machine-learned potential, ±0.02 eV)**

radical                      anion                         electron affinity (eV)
C=C[C](C=O)OC(=O)CC#CC       C=C[C-](C=O)OC(=O)CC#CC       2.073
C=CC(C=O)OC(=O)[CH]C#CC      C=CC(C=O)OC(=O)[CH-]C#CC      2.291
CP(C)C([CH]S(C)(=O)=O)CC=O   CP(C)C([CH-]S(C)(=O)=O)CC=O   2.396
[CH2]S(=O)(=O)CC(CC=O)P(C)C  [CH2-]S(=O)(=O)CC(CC=O)P(C)C  2.521
CP(C)C([CH]C=O)CS(C)(=O)=O   CP(C)C([CH-]C=O)CS(C)(=O)=O   2.641